Calculated bond lengths and angles (gas phase, atoms numbered as in the SMILES, hydrogens last)

**N#CC[C@H]1N[C@H]1C1CCC1**

| bond | length (Å) |
| --- | --- |
| N1#C2 | 1.156 |
| C2-C3 | 1.464 |
| C3-C4 | 1.510 |
| C4-N5 | 1.466 |
| N5-C6 | 1.476 |
| C6-C7 | 1.493 |
| C7-C8 | 1.547 |
| C8-C9 | 1.545 |
| C9-C10 | 1.544 |
| C6-C4 | 1.480 |
| C10-C7 | 1.547 |

| angle | value (degrees) |
| --- | --- |
| N1-C2-C3 | 178.6 |
| C2-C3-C4 | 111.5 |
| C3-C4-N5 | 115.0 |
| C3-C4-C6 | 122.1 |
| N5-C4-C6 | 60.1 |
| C4-N5-C6 | 60.4 |
| N5-C6-C7 | 117.7 |
| N5-C6-C4 | 59.5 |
| C7-C6-C4 | 123.6 |
| C6-C7-C8 | 118.4 |
| C6-C7-C10 | 118.2 |
| C8-C7-C10 | 88.0 |
| C7-C8-C9 | 88.2 |
| C8-C9-C10 | 88.2 |

**N#CC[C@H]1N[C@@H]1CC(=O)O**

| bond | length (Å) |
| --- | --- |
| N1#C2 | 1.156 |
| C2-C3 | 1.462 |
| C3-C4 | 1.513 |
| C4-N5 | 1.466 |
| N5-C6 | 1.474 |
| C6-C7 | 1.498 |
| C7-C8 | 1.504 |
| C8=O9 | 1.204 |
| C8-O10 | 1.347 |
| C6-C4 | 1.470 |

| angle | value (degrees) |
| --- | --- |
| N1-C2-C3 | 176.8 |
| C2-C3-C4 | 112.0 |
| C3-C4-N5 | 121.6 |
| C3-C4-C6 | 121.2 |
| N5-C4-C6 | 60.2 |
| C4-N5-C6 | 60.0 |
| N5-C6-C7 | 115.9 |
| N5-C6-C4 | 59.8 |
| C7-C6-C4 | 120.6 |
| C6-C7-C8 | 111.7 |
| C7-C8-O9 | 125.7 |
| C7-C8-O10 | 111.6 |
| O9-C8-O10 | 122.7 |